Relaxed molecules, calculated positions (Å). Atoms in the order of the SMILES, hydrogens last

NC#CCCC(=O)O:

15
NC#CCCC(=O)O
N 3.606 0.212 -1.129
C 2.249 0.237 -1.018
C 1.053 0.240 -0.867
C -0.393 0.228 -0.647
C -0.753 -0.214 0.766
C -2.236 -0.225 0.993
O -3.076 0.081 0.187
O -2.545 -0.630 2.243
H 3.937 -0.456 -1.806
H 4.007 1.121 -1.302
H -0.804 1.220 -0.834
H -0.870 -0.434 -1.369
H -0.369 -1.213 0.973
H -0.299 0.442 1.509
H -3.508 -0.609 2.302

Double bond: C6=O7
Triple bond: C2#C3

Oc1ccc(-c2ccncc2)[nH]1:

20
Oc1ccc(-c2ccncc2)[nH]1
O -3.384 1.758 1.041
C -2.249 1.045 1.219
C -1.679 0.439 2.310
C -0.484 -0.173 1.840
C -0.366 0.081 0.492
C 0.667 -0.287 -0.457
C 1.617 -1.265 -0.144
C 2.596 -1.585 -1.069
N 2.703 -1.022 -2.279
C 1.791 -0.094 -2.576
C 0.775 0.304 -1.718
N -1.464 0.846 0.132
H -3.868 1.770 1.868
H -2.062 0.444 3.316
H 0.227 -0.715 2.438
H 1.586 -1.778 0.806
H 3.334 -2.339 -0.832
H 1.881 0.365 -3.553
H 0.099 1.087 -2.036
H -1.719 1.120 -0.798

Aromatic bonds: C2:C3, C2:N12, C3:C4, C4:C5, C5:N12, C6:C7, C6:C11, C7:C8, C8:N9, N9:C10, C10:C11

C=C[C@H](CO)N/C=C\Cl:

19
C=C[C@H](CO)N/C=C\Cl
C -1.094 -0.801 -2.204
C -1.124 -0.594 -0.888
C 0.077 -0.708 0.002
C -0.098 -1.789 1.058
O 1.055 -1.921 1.857
N 0.385 0.542 0.703
C 0.948 1.568 -0.037
C 0.779 2.874 0.184
Cl -0.281 3.441 1.429
H -0.175 -1.073 -2.704
H -1.982 -0.703 -2.811
H -2.055 -0.313 -0.405
H 0.954 -0.960 -0.599
H -0.978 -1.552 1.671
H -0.274 -2.749 0.578
H 1.333 -1.025 2.076
H -0.377 0.865 1.286
H 1.619 1.261 -0.827
H 1.289 3.640 -0.371

Double bonds: C1=C2, C7=C8

C=C(C)CSCc1ccc(F)cc1:

26
C=C(C)CSCc1ccc(F)cc1
C -1.770 -0.795 -1.631
C -1.666 -1.647 -0.608
C -1.883 -3.123 -0.760
C -1.327 -1.153 0.766
S 0.274 -1.755 1.374
C 1.376 -0.891 0.227
C 1.336 0.608 0.345
C 1.606 1.237 1.561
C 1.587 2.620 1.670
C 1.284 3.368 0.545
F 1.257 4.708 0.645
C 1.007 2.784 -0.675
C 1.036 1.394 -0.764
H -2.021 -1.139 -2.625
H -1.623 0.267 -1.489
H -2.073 -3.388 -1.797
H -1.015 -3.677 -0.403
H -2.737 -3.443 -0.159
H -2.048 -1.521 1.499
H -1.329 -0.064 0.804
H 2.369 -1.273 0.470
H 1.144 -1.197 -0.793
H 1.823 0.635 2.434
H 1.798 3.120 2.604
H 0.773 3.404 -1.528
H 0.824 0.918 -1.712

Double bond: C1=C2
Aromatic bonds: C7:C8, C7:C13, C8:C9, C9:C10, C10:C12, C12:C13